## Conformers, calculated (isolated molecules, atoms numbered as in the SMILES, hydrogens last, ±0.004 eV)

### C#Cc1cc(Cc2ccccc2)c([N+](=O)[O-])o1

conformer,shape,relative energy (eV)
1,C4-C5-C6-C7 -7°; C5-C6-C7-C8 93°; C5-C13-N14-O15 -177°,0.000
2,C4-C5-C6-C7 79°; C5-C6-C7-C8 -98°; C5-C13-N14-O15 5°,0.012
3,C4-C5-C6-C7 -83°; C5-C6-C7-C8 89°; C5-C13-N14-O15 -3°,0.014
4,C4-C5-C6-C7 -94°; C5-C6-C7-C8 70°; C5-C13-N14-O15 180°,0.020
5,C4-C5-C6-C7 -53°; C5-C6-C7-C8 106°; C5-C13-N14-O15 1°,0.027

### C#Cc1cc(NC(C)=O)c(CC)o1

conformer,shape,relative energy (eV)
1,C4-C5-N6-C7 126°; C5-N6-C7-C8 -175°; C5-C10-C11-C12 112°,0.000
2,C4-C5-N6-C7 3°; C5-N6-C7-C8 180°; C5-C10-C11-C12 112°,0.022
3,C4-C5-N6-C7 4°; C5-N6-C7-C8 178°; C5-C10-C11-C12 -109°,0.022
4,C4-C5-N6-C7 -12°; C5-N6-C7-C8 -179°; C5-C10-C11-C12 -115°,0.024
5,C4-C5-N6-C7 100°; C5-N6-C7-C8 5°; C5-C10-C11-C12 -122°,0.041

### C#Cc1cc(OC(C)=O)c(F)o1

conformer,shape,relative energy (eV)
1,C4-C5-O6-C7 124°; C5-O6-C7-C8 -178°,0.000
2,C4-C5-O6-C7 1°; C5-O6-C7-C8 -180°,0.009
3,C4-C5-O6-C7 -104°; C5-O6-C7-C8 -1°,0.182

17
C#Cc1cc(OC(C)=O)c(F)o1 conformer 1, 0.000 eV
C -1.6502 3.5873 -2.6915
C -1.2272 2.7844 -1.8962
C -0.7449 1.8295 -0.9785
C -0.9575 0.4924 -0.8436
C -0.1961 0.0823 0.2890
O -0.1589 -1.1864 0.8069
C 1.0812 -1.7710 0.9143
C 0.9386 -3.1623 1.4438
O 2.0943 -1.2141 0.6142
C 0.4134 1.2011 0.7443
F 1.2160 1.4123 1.7500
O 0.1117 2.2729 0.0064
H -2.0195 4.2952 -3.3909
H -1.5803 -0.1229 -1.4668
H 0.3428 -3.1528 2.3530
H 1.9216 -3.5756 1.6355
H 0.4150 -3.7722 0.7102

17
C#Cc1cc(OC(C)=O)c(F)o1 conformer 2, 0.009 eV
C 4.3999 1.5074 0.3121
C 3.3233 0.9732 0.4203
C 2.0597 0.3589 0.5295
C 0.8993 0.5243 -0.1640
C -0.0331 -0.3951 0.4152
O -1.3463 -0.6920 0.1571
C -2.0109 -0.0512 -0.8445
C -3.4190 -0.5535 -0.9107
O -1.5190 0.7835 -1.5483
C 0.6476 -1.0277 1.4001
F 0.2844 -1.9585 2.2434
O 1.9082 -0.6046 1.5028
H 5.3481 1.9751 0.2163
H 0.7326 1.2049 -0.9745
H -3.4167 -1.6276 -1.0823
H -3.9417 -0.0454 -1.7121
H -3.9163 -0.3715 0.0394

17
C#Cc1cc(OC(C)=O)c(F)o1 conformer 3, 0.182 eV
C -0.4713 -3.3952 -2.6931
C -0.2413 -2.5961 -1.8193
C 0.0113 -1.6599 -0.7966
C -0.8021 -0.9864 0.0609
C 0.0538 -0.1821 0.8745
O -0.3198 0.6118 1.9204
C -0.3820 1.9816 1.7539
C 0.0052 2.5233 0.4083
O -0.7318 2.6371 2.6856
C 1.3094 -0.4484 0.4455
F 2.4709 0.0198 0.8194
O 1.3291 -1.3224 -0.5627
H -0.6717 -4.0993 -3.4621
H -1.8731 -1.0590 0.1194
H -0.1810 3.5908 0.4157
H 1.0608 2.3387 0.2154
H -0.5665 2.0457 -0.3850

### C#Cc1cc(OC(C)=O)oc1C#C

conformer,shape,relative energy (eV)
1,C4-C5-O6-C7 -1°; C5-O6-C7-C8 -179°,0.000
2,C4-C5-O6-C7 102°; C5-O6-C7-C8 178°,0.026
3,C4-C5-O6-C7 108°; C5-O6-C7-C8 -1°,0.152

19
C#Cc1cc(OC(C)=O)oc1C#C conformer 1, 0.000 eV
C 0.8343 2.7258 3.1628
C 0.7005 2.0270 2.1884
C 0.5364 1.1970 1.0521
C -0.4202 0.1362 0.8870
C -0.1765 -0.3524 -0.3529
O -0.6775 -1.3289 -1.1419
C -1.6944 -2.1213 -0.6723
C -2.0484 -3.1413 -1.7064
O -2.1901 -1.9881 0.4067
O 0.8275 0.2924 -0.9753
C 1.2681 1.2527 -0.1019
C 2.3313 2.0797 -0.5098
C 3.2418 2.8018 -0.8359
H 0.9540 3.3437 4.0175
H -1.1598 -0.1965 1.5861
H -2.9023 -3.7128 -1.3631
H -2.2710 -2.6502 -2.6505
H -1.1973 -3.7999 -1.8670
H 4.0436 3.4351 -1.1239

19
C#Cc1cc(OC(C)=O)oc1C#C conformer 2, 0.026 eV
C -0.6645 4.0722 1.4349
C -0.3759 2.9649 1.0529
C -0.0419 1.6594 0.6159
C -0.4235 0.4139 1.2192
C 0.1389 -0.5369 0.4442
O 0.1686 -1.8843 0.5527
C -0.7049 -2.5706 -0.2785
C -0.5248 -4.0408 -0.0905
O -1.4643 -2.0146 -1.0093
O 0.8390 -0.0172 -0.5838
C 0.7214 1.3414 -0.4766
C 1.3698 2.1435 -1.4351
C 1.9180 2.8557 -2.2404
H -0.9149 5.0491 1.7660
H -1.0287 0.2659 2.0937
H 0.4948 -4.3142 -0.3533
H -0.6772 -4.2966 0.9555
H -1.2305 -4.5719 -0.7180
H 2.4006 3.4809 -2.9496

19
C#Cc1cc(OC(C)=O)oc1C#C conformer 3, 0.152 eV
C 1.4705 -2.8478 -2.4768
C 1.0669 -1.8733 -1.8911
C 0.5758 -0.7347 -1.2063
C -0.7356 -0.1588 -1.3047
C -0.7256 0.8971 -0.4607
O -1.6539 1.8305 -0.1941
C -2.3273 1.8046 1.0274
C -1.9588 0.6965 1.9672
O -3.1325 2.6561 1.2254
O 0.4705 1.0451 0.1542
C 1.2680 0.0304 -0.3051
C 2.5809 -0.0593 0.1951
C 3.7097 -0.1541 0.6113
H 1.8324 -3.7030 -2.9911
H -1.5529 -0.4862 -1.9198
H -2.0023 -0.2688 1.4662
H -0.9405 0.8414 2.3229
H -2.6482 0.7206 2.8025
H 4.7028 -0.2365 0.9775